Conformers, calculated (gas phase, atoms numbered as in the SMILES, hydrogens last, from a machine-learned potential, ±0.1 kcal/mol)

**C1CC[C@]23CCS[C@H]2CO[C@@H]3C1**

conformer	shape	relative energy (kcal/mol)
1	C5 on C4 equatorial; C8 on C4 axial; O10 on C11 equatorial	0.00
2	differs in other angles	2.27
3	differs in other angles	2.46

**CC(=O)O[C@H]1CCC[C@@H]([N+](=O)[O-])O1**

conformer	shape	relative energy (kcal/mol)
1	C1-C2-O4-C5 173°; C2-O4-C5-C6 159°; C8-C9-N10-O11 99°; O4 on C5 equatorial; N10 on C9 equatorial	0.00
2	C1-C2-O4-C5 177°; C2-O4-C5-C6 87°; C8-C9-N10-O11 -87°; O4 on C5 equatorial; N10 on C9 equatorial	1.18
3	C1-C2-O4-C5 174°; C2-O4-C5-C6 93°; C8-C9-N10-O11 136°	1.23
4	C1-C2-O4-C5 176°; C2-O4-C5-C6 159°; C8-C9-N10-O11 -71°	1.67

**CC(=O)NC/C=C/c1cccc(C(F)(F)F)c1**

conformer	shape	relative energy (kcal/mol)
1	C1-C2-N4-C5 175°; C2-N4-C5-C6 -80°; N4-C5-C6-C7 -121°; C6-C7-C8-C9 14°; C11-C12-C13-F14 -87°	0.00
2	C1-C2-N4-C5 -176°; C2-N4-C5-C6 81°; N4-C5-C6-C7 122°; C6-C7-C8-C9 5°; C11-C12-C13-F14 -20°	0.03
3	C1-C2-N4-C5 176°; C2-N4-C5-C6 -83°; N4-C5-C6-C7 -119°; C6-C7-C8-C9 0°; C11-C12-C13-F14 -87°	0.03
4	C1-C2-N4-C5 -176°; C2-N4-C5-C6 92°; N4-C5-C6-C7 122°; C6-C7-C8-C9 178°; C11-C12-C13-F14 168°	0.19
5	C1-C2-N4-C5 175°; C2-N4-C5-C6 -85°; N4-C5-C6-C7 -121°; C6-C7-C8-C9 -173°; C11-C12-C13-F14 -15°	0.23

**CC(=O)NC/C=C\c1cccc(C(F)(F)F)c1**

conformer	shape	relative energy (kcal/mol)
1	C1-C2-N4-C5 178°; C2-N4-C5-C6 -88°; N4-C5-C6-C7 131°; C6-C7-C8-C9 -46°; C11-C12-C13-F14 -29°	0.00
2	C1-C2-N4-C5 177°; C2-N4-C5-C6 -84°; N4-C5-C6-C7 -131°; C6-C7-C8-C9 -43°; C11-C12-C13-F14 -153°	0.46
3	C1-C2-N4-C5 176°; C2-N4-C5-C6 -93°; N4-C5-C6-C7 -138°; C6-C7-C8-C9 -39°; C11-C12-C13-F14 -73°	0.50
4	C1-C2-N4-C5 -178°; C2-N4-C5-C6 -73°; N4-C5-C6-C7 -105°; C6-C7-C8-C9 -135°; C11-C12-C13-F14 -101°	0.65

**O=C(Nc1nnns1)Nc1nnccc1CCO**

conformer	shape	relative energy (kcal/mol)
1	O1-C2-N3-C4 0°; C2-N3-C4-N5 179°; O1-C2-N9-C10 -175°; C2-N9-C10-N11 4°; C14-C15-C16-C17 99°; hydrogen bond N3-H···N11 1.88 Å; hydrogen bond N9-H···O18 1.96 Å	0.00
2	O1-C2-N3-C4 0°; C2-N3-C4-N5 -180°; O1-C2-N9-C10 180°; C2-N9-C10-N11 -2°; C14-C15-C16-C17 6°; hydrogen bond N3-H···N11 1.88 Å	2.48
3	O1-C2-N3-C4 0°; C2-N3-C4-N5 180°; O1-C2-N9-C10 -180°; C2-N9-C10-N11 0°; C14-C15-C16-C17 -100°; hydrogen bond N3-H···N11 1.88 Å	2.73
4	O1-C2-N3-C4 0°; C2-N3-C4-N5 180°; O1-C2-N9-C10 -179°; C2-N9-C10-N11 0°; C14-C15-C16-C17 -4°; hydrogen bond N3-H···N11 1.87 Å	2.75
5	O1-C2-N3-C4 1°; C2-N3-C4-N5 179°; O1-C2-N9-C10 -179°; C2-N9-C10-N11 -2°; C14-C15-C16-C17 -98°; hydrogen bond N3-H···N11 1.87 Å	3.40

**O=[N+]([O-])CCB(O)O**

conformer	shape	relative energy (kcal/mol)
1	O1-N2-C4-C5 -98°; N2-C4-C5-B6 -74°; C4-C5-B6-O7 18°; C5-B6-O7-H13 8°; C5-B6-O8-H14 -178°; hydrogen bond O7-H···O3 1.90 Å	0.00
2	O1-N2-C4-C5 169°; N2-C4-C5-B6 60°; C4-C5-B6-O7 40°; C5-B6-O7-H13 -180°; C5-B6-O8-H14 8°	0.53
3	O1-N2-C4-C5 -16°; N2-C4-C5-B6 59°; C4-C5-B6-O7 39°; C5-B6-O7-H13 -178°; C5-B6-O8-H14 -178°	2.75
4	O1-N2-C4-C5 -93°; N2-C4-C5-B6 -179°; C4-C5-B6-O7 -160°; C5-B6-O7-H13 -178°; C5-B6-O8-H14 0°	3.64

14
O=[N+]([O-])CCB(O)O conformer 1, 0.00 kcal/mol
O -2.49 -0.26 -1.47
N -1.86 -0.20 -0.43
O -1.95 -1.01 0.49
C -0.90 0.94 -0.26
C 0.52 0.48 -0.58
B 1.27 -0.44 0.47
O 0.67 -1.16 1.45
O 2.63 -0.48 0.36
H -1.01 1.26 0.77
H -1.25 1.70 -0.94
H 0.53 0.02 -1.57
H 1.12 1.39 -0.69
H -0.29 -1.16 1.39
H 3.02 -1.08 1.00

14
O=[N+]([O-])CCB(O)O conformer 2, 0.53 kcal/mol
O 1.64 -1.64 1.94
N 0.88 -1.21 1.08
O -0.17 -1.73 0.74
C 1.28 0.08 0.42
C 0.42 0.36 -0.79
B -1.11 0.48 -0.42
O -1.42 1.14 0.73
O -2.14 0.05 -1.22
H 1.15 0.84 1.19
H 2.34 -0.03 0.20
H 0.60 -0.39 -1.56
H 0.75 1.32 -1.20
H -2.37 1.17 0.88
H -1.85 -0.45 -1.98

14
O=[N+]([O-])CCB(O)O conformer 3, 2.75 kcal/mol
O 1.34 -0.58 1.18
N 1.68 -0.80 0.03
O 2.80 -1.16 -0.31
C 0.67 -0.61 -1.07
C -0.73 -0.53 -0.51
B -0.91 0.64 0.52
O -0.26 1.82 0.25
O -1.76 0.45 1.57
H 0.85 -1.43 -1.75
H 0.98 0.32 -1.54
H -1.40 -0.36 -1.36
H -1.02 -1.48 -0.07
H -0.36 2.51 0.90
H -1.86 1.20 2.16

14
O=[N+]([O-])CCB(O)O conformer 4, 3.64 kcal/mol
O 0.36 3.05 -0.32
N 1.06 2.07 -0.07
O 2.10 2.08 0.56
C 0.56 0.74 -0.55
C -0.23 0.08 0.56
B -0.80 -1.36 0.20
O -1.83 -1.82 0.95
O -0.32 -2.16 -0.80
H 1.46 0.18 -0.81
H -0.04 0.94 -1.43
H -1.07 0.72 0.85
H 0.40 -0.02 1.44
H -2.09 -2.71 0.69
H 0.42 -1.80 -1.29